# Deprotonation enthalpies of Cc1ccccc1S(C)(=O)=O (calculated, isolated molecules, 298.15 K, ±0.5 kcal/mol)

| ion formed | atom | deprotonation enthalpy (kcal/mol) |
| --- | --- | --- |
| [CH2-]S(=O)(=O)c1ccccc1C | C | 362.3 |